Computed effects of one substituent (gas phase, 298.15 K, ±0.02 eV):

Bond dissociation enthalpy

substituent: molecule; product; bond dissociation enthalpy (eV)
amino: NCC#CCN; [CH2]N + [C]#CCN; 5.026
aminomethyl: NCC#CCCN; [CH2]N + [C]#CCCN; 5.029
ethyl: CCCC#CCN; [C]#CCCC + [CH2]N; 5.036
mercapto: NCC#CCS; [CH2]N + [C]#CCS; 5.069
acetyl: CC(=O)CC#CCN; [C]#CCC(C)=O + [CH2]N; 5.069
fluoro: NCC#CCF; [CH2]N + [C]#CCF; 5.094
methoxycarbonyl: COC(=O)CC#CCN; [C]#CCC(=O)OC + [CH2]N; 5.095
carboxy: NCC#CCC(=O)O; [CH2]N + [C]#CCC(=O)O; 5.101
chloro: NCC#CCCl; [CH2]N + [C]#CCCl; 5.103
trifluoromethyl: NCC#CCC(F)(F)F; [CH2]N + [C]#CCC(F)(F)F; 5.110
methylsulfonyl: CS(=O)(=O)CC#CCN; [C]#CCS(C)(=O)=O + [CH2]N; 5.126
nitro: NCC#CC[N+](=O)[O-]; [CH2]N + [C]#CC[N+](=O)[O-]; 5.148

Deprotonation enthalpy

substituent: molecule; product; deprotonation enthalpy (eV)
nitro: O=CCCCCC[N+](=O)[O-]; O=CCCCC[CH-][N+](=O)[O-]; 15.188
acetyl: CC(=O)CCCCCC=O; CC(=O)[CH-]CCCCC=O; 15.503
carboxy: O=CCCCCCC(=O)O; O=CCCCC[CH-]C(=O)O; 15.562
methylsulfonyl: CS(=O)(=O)CCCCCC=O; CS(=O)(=O)[CH-]CCCCC=O; 15.714
methoxycarbonyl: COC(=O)CCCCCC=O; COC(=O)[CH-]CCCCC=O; 15.869
carbamoyl: NC(=O)CCCCCC=O; NC(=O)[CH-]CCCCC=O; 15.890
cyano: N#CCCCCCC=O; N#C[CH-]CCCCC=O; 16.044